**Computed heats of reaction (gas phase, 298.15 K, ±3 kJ/mol)**

| reaction | type | reaction enthalpy (kJ/mol) | Gibbs energy of reaction (kJ/mol) |
| --- | --- | --- | --- |
| CC(=O)N(C)CF + COC (dimethyl ether) ⇌ COCC(=O)N(C)CF + C (methane) | reverse of the exchange of groups with methane | -11.6 | -4.5 |
| CNCF + COCC(=O)O ⇌ COCC(=O)N(C)CF + O (water) | reverse of the hydrolysis of the C(=O)-N bond | -13.4 | -7.8 |
| COCC(=O)N(CF)CCl + Cl (hydrogen chloride) ⇌ COCC(=O)N(C)CF + ClCl (chlorine) | reverse of the chlorination of a saturated carbon | 114.3 | 110.6 |
| COCC(=O)N(C)C(F)Cl + Cl (hydrogen chloride) ⇌ COCC(=O)N(C)CF + ClCl (chlorine) | reverse of the chlorination of a saturated carbon | 122.8 | 119.3 |
| C=C(C)CC(O)CC1CO1 ⇌ C=C(C)C=C(O)CC1CO1 + [H][H] (hydrogen) | reverse of the hydrogenation of the C=C bond | 91.7 | 59.1 |
| C=C(C)C=C(O)CC(O)CO ⇌ C=C(C)C=C(O)CC1CO1 + O (water) | reverse of the opening of the epoxide with water | 95.0 | 52.2 |
| CC(C)(Cl)C=C(O)CC1CO1 ⇌ C=C(C)C=C(O)CC1CO1 + Cl (hydrogen chloride) | reverse of the addition of hydrogen chloride to the C=C bond | 56.7 | 10.3 |
| C=C(C)C1CC=CCC1(O)CC1CO1 ⇌ C=C(C)C=C(O)CC1CO1 + C=CC=C (1,3-butadiene) | reverse of the Diels-Alder reaction with 1,3-butadiene | 140.3 | 78.8 |